Bond lengths and angles, calculated (gas phase, atoms numbered as in the SMILES, hydrogens last):

CC(=O)Cc1ccc(C2CCC2)s1

bond,length (Å)
C1-C2,1.506
C2=O3,1.210
C2-C4,1.525
C4-C5,1.495
C5:C6,1.365
C6:C7,1.423
C7:C8,1.367
C8-C9,1.486
C9-C10,1.550
C10-C11,1.543
C11-C12,1.543
C8:S13,1.729
S13:C5,1.725
C12-C9,1.551
C1-H14,1.090
C1-H15,1.085
C1-H16,1.090
C4-H17,1.089
C4-H18,1.093
C6-H19,1.081
C7-H20,1.080
C9-H21,1.091
C10-H22,1.090
C10-H23,1.088
C11-H24,1.087
C11-H25,1.089
C12-H26,1.088
C12-H27,1.090

angle,value (degrees)
C1-C2-O3,122.4
C1-C2-C4,116.9
O3-C2-C4,120.8
C2-C4-C5,113.2
C4-C5-C6,128.6
C4-C5-S13,120.6
C6-C5-S13,110.7
C5-C6-C7,113.0
C6-C7-C8,113.3
C7-C8-C9,128.3
C7-C8-S13,110.3
C9-C8-S13,121.4
C8-C9-C10,120.3
C8-C9-C12,120.3

COCC(N)(N)C#N

bond,length (Å)
C1-O2,1.412
O2-C3,1.403
C3-C4,1.524
C4-N5,1.454
C4-N6,1.450
C4-C7,1.487
C7#N8,1.156
C1-H9,1.094
C1-H10,1.093
C1-H11,1.085
C3-H12,1.093
C3-H13,1.096
N5-H14,1.013
N5-H15,1.012
N6-H16,1.011
N6-H17,1.013

angle,value (degrees)
C1-O2-C3,111.7
O2-C3-C4,108.5
C3-C4-N5,107.9
C3-C4-N6,107.6
C3-C4-C7,109.0
N5-C4-N6,112.9
N5-C4-C7,112.1
N6-C4-C7,107.2
C4-C7-N8,177.2